Computed geometry and vibrations (isolated molecules, Å, at the energy minimum)

**O=C(Nc1cnc2c(n1)CC2)c1cccc2c1CCCC2, C17H17N3O**

Vibrational wavenumbers, cm⁻¹: 18, 35, 53, 64, 102, 115, 146, 175, 198, 204, 223, 272, 306, 313, 314, 374, 404, 422, 444, 454, 484, 509, 520, 559, 587, 602, 630, 633, 651, 721, 758, 762, 768, 778, 794, 802, 824, 833, 847, 893, 905, 913, 927, 937, 940, 970, 994, 999, 1038, 1044, 1079, 1087, 1108, 1110, 1138, 1144, 1162, 1167, 1187, 1190, 1194, 1205, 1213, 1229, 1241, 1283, 1283, 1305, 1310, 1325, 1357, 1371, 1377, 1384, 1388, 1398, 1449, 1465, 1469, 1481, 1485, 1497, 1498, 1501, 1507, 1554, 1597, 1632, 1638, 1648, 1742, 3017, 3024, 3032, 3047, 3072, 3077, 3081, 3084, 3088, 3092, 3130, 3142, 3168, 3179, 3204, 3254, 3610
Zero-point energy: 819 kJ/mol
Entropy at 298.15 K (vibrations below 60 cm^-1 counted as 60): 552.4 J/(mol K)
Rotational constants (GHz): 0.871, 0.133, 0.122

38
C17H17N3O
C -4.45 2.03 0.95
C -2.55 0.42 0.91
N 3.03 -3.32 1.28
H -2.20 -0.55 0.55
H -2.38 0.40 1.99
H 5.50 -3.21 -2.05
H 4.40 -5.58 -0.46
C 3.69 -3.58 0.17
C -3.75 2.98 -0.00
C -4.03 0.60 0.63
H 1.33 -0.01 -1.14
C 0.48 2.35 -0.40
C 4.72 -4.54 -0.39
H 1.55 2.21 -0.49
C 2.10 -1.53 -0.07
C -0.31 1.35 0.16
H 5.71 -4.49 0.07
H -5.53 2.15 0.87
C -2.27 2.73 -0.11
H 0.52 4.33 -1.22
C 2.21 -2.26 1.14
N 1.27 -0.42 -0.22
H 1.61 -1.96 1.99
C -1.46 3.72 -0.66
C 4.59 -3.72 -1.74
C -0.09 3.55 -0.81
H -1.91 4.65 -0.97
H -4.18 2.26 1.98
H -4.24 0.39 -0.42
H -4.60 -0.12 1.22
C 0.36 0.10 0.66
O 0.12 -0.38 1.75
N 2.79 -1.82 -1.18
H 4.19 -4.29 -2.58
C -1.69 1.52 0.31
H -4.19 2.88 -1.00
H -3.91 4.02 0.30
C 3.58 -2.87 -1.00

**O=C(Nc1cnc2cc3nnoc3cc2c1)c1cocn1, C13H7N5O3**

Vibrational wavenumbers, cm⁻¹: 27, 38, 63, 76, 110, 144, 146, 203, 237, 252, 300, 316, 352, 372, 418, 435, 445, 477, 509, 562, 593, 610, 618, 631, 635, 644, 666, 755, 759, 768, 768, 786, 819, 830, 859, 861, 870, 897, 902, 930, 930, 944, 974, 988, 1015, 1092, 1128, 1140, 1167, 1179, 1229, 1249, 1256, 1262, 1273, 1319, 1349, 1372, 1386, 1417, 1449, 1499, 1505, 1528, 1558, 1584, 1634, 1637, 1669, 1675, 1752, 3132, 3214, 3229, 3241, 3289, 3314, 3576
Zero-point energy: 507 kJ/mol
Entropy at 298.15 K (vibrations below 60 cm^-1 counted as 60): 521.3 J/(mol K)
Rotational constants (GHz): 1.313, 0.115, 0.106

28
C13H7N5O3
C 0.95 4.16 0.45
C -1.21 -2.13 0.83
C 0.53 1.86 0.06
O 0.94 5.38 1.00
C 0.13 -0.46 -0.40
N -1.15 -4.39 -0.28
O -1.60 -1.42 1.74
C 1.75 4.20 -0.70
N 2.22 5.51 -0.81
H -0.72 0.55 1.28
H -1.61 -6.46 -0.54
C -1.58 -3.55 0.74
N 1.78 6.20 0.12
H 2.59 3.13 -2.39
N -0.40 -1.73 -0.19
C -1.69 -5.53 0.00
C -0.09 0.63 0.40
C -2.37 -4.26 1.58
O -2.44 -5.53 1.12
C 1.97 3.10 -1.50
H -0.17 -2.45 -0.86
C 0.97 -0.31 -1.54
H 1.15 -1.17 -2.18
C 0.32 3.01 0.86
N 1.55 0.80 -1.89
H -2.90 -4.02 2.48
C 1.35 1.91 -1.11
H -0.30 2.97 1.74

**O=C(Nc1cnc2ccccc2c1)Nc1ncncn1, C13H10N6O**

Vibrational wavenumbers, cm⁻¹: 21, 37, 65, 77, 88, 150, 152, 184, 209, 254, 297, 322, 364, 398, 422, 446, 482, 491, 532, 535, 556, 614, 650, 654, 671, 693, 713, 726, 762, 768, 780, 797, 817, 836, 877, 921, 922, 938, 946, 978, 990, 1000, 1002, 1013, 1036, 1046, 1049, 1142, 1157, 1166, 1197, 1202, 1231, 1257, 1262, 1302, 1317, 1372, 1383, 1401, 1418, 1425, 1442, 1456, 1503, 1535, 1544, 1608, 1615, 1621, 1647, 1658, 1667, 1784, 3130, 3178, 3190, 3194, 3197, 3202, 3212, 3239, 3448, 3618
Zero-point energy: 593 kJ/mol
Entropy at 298.15 K (vibrations below 60 cm^-1 counted as 60): 519.2 J/(mol K)
Rotational constants (GHz): 1.166, 0.142, 0.127

30
C13H10N6O
N 0.71 0.33 0.57
C -1.58 0.35 -0.11
H -1.73 1.11 0.64
N 1.29 2.09 2.58
H 0.44 1.05 1.23
N 3.57 1.98 3.22
C -1.20 -1.56 -2.01
N 2.09 3.48 4.32
C 2.01 -0.04 0.60
H 0.15 3.44 3.63
C -2.19 -2.91 -3.76
C -3.58 -1.35 -2.54
C -2.45 -0.95 -1.77
H -2.11 -3.66 -4.53
C -0.08 -1.15 -1.24
N 2.81 0.64 1.55
H -0.13 -3.00 -3.21
H -4.52 -0.87 -2.32
H -4.31 -2.60 -4.09
O 2.54 -0.88 -0.10
N -2.63 0.00 -0.81
H 3.76 0.32 1.54
H 4.10 3.25 4.74
C -3.45 -2.30 -3.51
C -1.09 -2.54 -3.03
C 2.52 1.60 2.47
C 1.14 3.02 3.52
H 0.89 -1.59 -1.40
C -0.27 -0.19 -0.28
C 3.28 2.91 4.11

**O=C(Nc1cnc2cnccc2c1)[C@@H]1CCCCO1, C14H15N3O2**

Vibrational wavenumbers, cm⁻¹: 26, 29, 56, 71, 115, 150, 170, 185, 224, 253, 297, 318, 335, 397, 408, 436, 451, 470, 481, 518, 544, 548, 558, 626, 643, 660, 684, 741, 796, 804, 812, 830, 834, 860, 881, 923, 930, 942, 945, 957, 959, 972, 994, 1006, 1045, 1056, 1071, 1094, 1139, 1150, 1170, 1191, 1204, 1230, 1242, 1261, 1267, 1290, 1298, 1315, 1331, 1356, 1367, 1376, 1390, 1393, 1399, 1416, 1423, 1445, 1480, 1481, 1489, 1499, 1512, 1518, 1582, 1612, 1645, 1660, 1755, 2986, 2997, 3028, 3042, 3043, 3090, 3097, 3117, 3118, 3131, 3172, 3181, 3199, 3241, 3585
Zero-point energy: 730 kJ/mol
Entropy at 298.15 K (vibrations below 60 cm^-1 counted as 60): 519.9 J/(mol K)
Rotational constants (GHz): 1.334, 0.150, 0.138

34
C14H15N3O2
H 1.12 -1.89 -1.92
O 2.37 1.06 0.68
C -2.65 -3.99 -2.89
N 0.34 -0.30 -0.05
C 0.06 0.52 0.99
H -5.63 -3.68 -1.67
H -4.53 -1.97 -0.27
C -0.52 -1.19 -0.70
C 2.11 3.63 1.94
H 4.24 3.72 1.52
C 3.34 3.24 1.13
C -1.92 -3.04 -2.15
C -3.97 -2.53 -1.00
H 0.64 3.12 0.45
H -2.34 -0.73 0.33
C 3.53 1.74 1.15
H 3.22 3.57 0.09
H 2.29 3.41 3.00
C 0.06 -2.01 -1.71
C -1.86 -1.33 -0.42
H -2.13 -4.57 -3.64
H 4.35 1.42 0.50
H 1.43 1.02 2.51
O -1.04 0.63 1.52
H 1.92 4.70 1.86
H 0.03 3.00 2.10
H 1.30 -0.27 -0.36
N -0.58 -2.89 -2.41
C -4.58 -3.47 -1.78
N -3.94 -4.21 -2.73
C 1.24 1.35 1.48
C -2.59 -2.28 -1.17
C 0.90 2.83 1.47
H 3.75 1.40 2.17